Calculated bonds broken and formed (isolated molecules, 298.15 K, bond dissociation enthalpies in kJ/mol, ±2 kJ/mol)

CC1CCN(Br)C(=O)C1 + S → CC1CCN(S)C(=O)C1 + Br; broken N-Br in CC1CCN(Br)C(=O)C1 224.8, S-H in S 380.5; formed N-S in CC1CCN(S)C(=O)C1 287.5, Br-H in Br 364.7; ΔH 605.3 - 652.2 = -46.9 kJ/mol

CC1CCN(C(=O)O)C(=O)C1 + CCl → C + CC1CC(=O)N(C(=O)O)C(Cl)C1; broken H-C in CC1CCN(C(=O)O)C(=O)C1 395.0, C-Cl in CCl 349.7; formed H-C in C 438.0, C-Cl in CC1CC(=O)N(C(=O)O)C(Cl)C1 330.0; ΔH 744.7 - 768.0 = -23.3 kJ/mol

CC1CCN(C)C(=O)C1 + S → CS + CC1CCNC(=O)C1; broken C-N in CC1CCN(C)C(=O)C1 384.6, S-H in S 380.5; formed C-S in CS 311.1, N-H in CC1CCNC(=O)C1 449.8; ΔH 765.1 - 760.9 = 4.2 kJ/mol